Calculated proton affinities of C#CCCC(=O)OC(C)=O (gas phase, 298.15 K, ±2 kJ/mol):

| ion formed | atom | proton affinity (kJ/mol) |
| --- | --- | --- |
| C#CCCC(=[OH+])OC(C)=O | O | 839.9 |
| C#CCCC(=O)OC(C)=[OH+] | O | 839.1 |